# Geometry (calculated, isolated molecules, Å, at the energy minimum)

30
C8H17FN2O2
H -1.822 -0.426 3.271
O -0.706 -0.262 -3.096
H -0.462 0.331 -3.809
H -1.265 0.609 -1.453
C -0.309 0.491 1.140
H 3.007 2.926 -1.078
C 0.870 0.476 0.178
H -0.042 -1.472 1.908
N -0.372 0.511 -1.927
H 1.654 2.331 0.878
O -2.475 -2.224 2.602
C -0.060 -1.677 -0.743
H 1.425 -0.450 -1.685
F 0.109 1.054 2.346
N -1.180 -1.613 0.188
C 0.517 -0.304 -1.098
H 2.340 1.594 -2.013
H 1.658 -0.099 0.677
C -2.055 -0.906 2.324
H -0.381 -2.186 -1.649
C 2.602 1.918 -1.007
H -1.981 -1.174 -0.255
C -0.840 -0.905 1.419
H 0.724 -2.280 -0.280
H -2.860 -0.333 1.842
H -2.362 -2.715 1.780
H -1.114 1.135 0.767
C 1.394 1.888 -0.083
H 3.396 1.267 -0.636
H 0.594 2.494 -0.511

Structure: CC[C@H]1[C@H](F)[C@@H](CO)NC[C@H]1NO

30
C8H17FN2O2
H -2.034 0.031 -0.304
C 0.167 0.116 3.146
H -1.203 -0.470 1.608
F -0.809 1.989 1.160
O 2.074 -1.547 -2.699
H 2.021 -0.199 2.788
H -0.414 0.975 3.471
N 0.894 -0.780 -2.398
C -0.009 0.712 -0.686
H -1.456 -0.301 -1.919
H 1.716 -2.319 -3.141
H 0.580 -2.092 1.858
O 1.531 0.429 3.331
C 0.604 -1.651 -0.132
H -0.411 -1.983 -0.386
H -2.176 2.479 -0.862
H 1.970 -0.131 -0.710
N 0.750 -1.283 1.273
H 1.105 1.407 1.027
C -0.141 -0.202 1.690
C -2.148 1.713 -1.633
H 1.037 0.080 -2.920
C 0.954 -0.443 -0.980
H -3.171 1.501 -1.943
H 1.296 -2.462 -0.353
C -1.459 0.450 -1.130
C 0.115 1.009 0.802
H -0.121 -0.745 3.762
H -1.618 2.121 -2.495
H 0.355 1.595 -1.223

Structure: CC[C@H]1[C@@H](F)[C@H](CO)NC[C@H]1NO

10
C3H2F3NO
C -0.015 -0.997 -0.572
C 0.704 -0.086 0.399
H 1.135 -0.709 1.177
C -0.872 1.749 0.546
F -0.968 -1.711 0.021
N -0.188 0.861 0.999
F 0.856 -1.846 -1.122
F -0.587 -0.299 -1.557
O -1.573 2.633 0.254
H 1.508 0.406 -0.145

Structure: O=C=NCC(F)(F)F

17
C5H5F4NO2
H 1.001 0.610 -3.406
H -0.694 -0.791 -1.269
F 0.136 -2.031 2.528
F 0.974 -0.736 4.034
O -0.213 1.341 0.390
C 0.108 -0.122 -1.576
C 0.177 -0.021 -3.083
O -0.226 2.253 -1.605
N -0.076 0.118 1.046
F 0.382 -1.295 -3.590
H -0.343 1.259 2.763
C -0.052 -0.904 3.194
F -1.157 -1.031 3.934
C -0.118 1.238 -0.986
C -0.176 0.294 2.299
H 1.027 -0.547 -1.174
H -0.750 0.365 -3.500

Structure: O=C(CCF)O/N=C/C(F)(F)F

20
C8H8F3N
H 0.446 -0.419 2.273
C 2.570 0.072 -0.318
F -0.110 0.638 -3.339
C -0.194 -0.003 0.262
C -0.701 0.507 -2.152
H -1.690 0.221 2.636
F -1.422 1.621 -1.948
F -1.601 -0.495 -2.279
C -2.018 -0.451 1.844
C 1.633 0.281 -1.322
H -1.685 -1.464 2.090
H 2.833 -0.345 1.768
C 2.122 -0.176 0.972
H -3.104 -0.437 1.825
H -2.159 -0.158 -0.211
H 1.956 0.475 -2.333
C 0.765 -0.218 1.262
C 0.272 0.247 -1.047
N -1.537 0.001 0.559
H 3.625 0.103 -0.543

Structure: CNc1ccccc1C(F)(F)F

21
C8H10O3
H 2.243 0.904 3.306
H -0.764 -2.336 -0.468
H -2.323 1.436 -1.738
H -1.772 -2.126 -2.551
H -1.325 -1.213 0.770
C -1.949 -1.075 -2.362
C 1.608 -1.072 -0.711
O 0.019 0.495 2.000
C -1.764 0.956 -0.938
C 2.467 1.382 2.356
O 2.466 -1.369 -1.424
H -2.310 1.073 -0.001
H -2.479 -0.515 -3.120
C -1.534 -0.494 -1.235
H 3.529 1.581 2.268
C 0.596 -0.763 0.088
H 1.896 2.303 2.276
C 0.858 0.131 1.212
O 2.152 0.505 1.271
H -0.816 1.482 -0.815
C -0.800 -1.285 -0.184

Structure: C=C(C)CC(=C=O)C(=O)OC